# Acidities (calculated, gas phase, 298.15 K, from a machine-learned potential, ±2 kJ/mol)

## O=[N+]([O-])C1CCC(O)CC1C1CC1

{"ion_formed": "O=[N+]([O-])[C-]1CCC(O)CC1C1CC1", "atom": "C", "deprotonation_enthalpy_kj_per_mol": 1483.6}
{"ion_formed": "O=[N+]([O-])C1CCC([O-])CC1C1CC1", "atom": "O", "deprotonation_enthalpy_kj_per_mol": 1527.1}

## COC(=O)N1CC(C(F)(F)F)CC1=O

{"ion_formed": "COC(=O)N1CC(C(F)(F)F)[CH-]C1=O", "atom": "C", "deprotonation_enthalpy_kj_per_mol": 1474.4}

## Cc1ccc(C(CS)N=O)cc1

{"ion_formed": "Cc1ccc(C(C[S-])N=O)cc1", "atom": "S", "deprotonation_enthalpy_kj_per_mol": 1440.5}

## O=CC=CC=CC(=O)O

{"ion_formed": "O=CC=CC=CC(=O)[O-]", "atom": "O", "deprotonation_enthalpy_kj_per_mol": 1396.3}

## C#Cc1ccc(S(C)(=O)=O)[nH]1

{"ion_formed": "C#Cc1ccc(S(C)(=O)=O)[n-]1", "atom": "N", "deprotonation_enthalpy_kj_per_mol": 1387.4}
{"ion_formed": "C#Cc1ccc(S([CH2-])(=O)=O)[nH]1", "atom": "C", "deprotonation_enthalpy_kj_per_mol": 1501.6}
{"ion_formed": "[C-]#Cc1ccc(S(C)(=O)=O)[nH]1", "atom": "C", "deprotonation_enthalpy_kj_per_mol": 1505.1}

## NC(=O)COC(=O)C(N)C=O

{"ion_formed": "NC(=O)COC(=O)[C-](N)C=O", "atom": "C", "deprotonation_enthalpy_kj_per_mol": 1375.3}
{"ion_formed": "[NH-]C(=O)COC(=O)C(N)C=O", "atom": "N", "deprotonation_enthalpy_kj_per_mol": 1448.2}
{"ion_formed": "NC(=O)[CH-]OC(=O)C(N)C=O", "atom": "C", "deprotonation_enthalpy_kj_per_mol": 1521.3}